**Conformers (computed, isolated molecules, atoms numbered as in the SMILES, hydrogens last, ±0.1 kcal/mol)**

CC(C)(C)[C@@]1(C)CCO[C@@H]2[C@@H](C(=O)Nc3cnc(O)cn3)C[C@@H]21

conformer: shape, relative energy (kcal/mol)
1: C1-C2-C5-C6 74°; C10-C11-C12-O13 80°; C11-C12-N14-C15 173°; C12-N14-C15-C16 3°; N17-C18-O19-H44 0°, 0.00
2: C1-C2-C5-C6 74°; C10-C11-C12-O13 78°; C11-C12-N14-C15 176°; C12-N14-C15-C16 2°; N17-C18-O19-H44 0°, 0.01
3: C1-C2-C5-C6 -46°; C10-C11-C12-O13 47°; C11-C12-N14-C15 -179°; C12-N14-C15-C16 -3°; N17-C18-O19-H44 0°, 0.18
4: C1-C2-C5-C6 163°; C10-C11-C12-O13 85°; C11-C12-N14-C15 176°; C12-N14-C15-C16 5°; N17-C18-O19-H44 0°; C2 on C5 axial; C6 on C5 equatorial; C11 on C10 axial; C22 on C23 axial, 0.51
5: C1-C2-C5-C6 -76°; C10-C11-C12-O13 122°; C11-C12-N14-C15 177°; C12-N14-C15-C16 8°; N17-C18-O19-H44 0°, 2.79

CC(C)(C)[C@@]1(C)CCO[C@@H]2[C@H](C(=O)Nc3cnc(O)cn3)C[C@@H]21

1: C1-C2-C5-C6 -47°; C10-C11-C12-O13 173°; C11-C12-N14-C15 -180°; C12-N14-C15-C16 -2°; N17-C18-O19-H44 0°; hydrogen bond N14-H···O9 1.88 Å, 0.00
2: C1-C2-C5-C6 -166°; C10-C11-C12-O13 160°; C11-C12-N14-C15 -176°; C12-N14-C15-C16 -3°; N17-C18-O19-H44 0°; hydrogen bond N14-H···O9 1.87 Å, 0.02
3: C1-C2-C5-C6 -75°; C10-C11-C12-O13 156°; C11-C12-N14-C15 -178°; C12-N14-C15-C16 3°; N17-C18-O19-H44 0°; hydrogen bond N14-H···O9 1.87 Å, 0.17
4: C1-C2-C5-C6 74°; C10-C11-C12-O13 -121°; C11-C12-N14-C15 -177°; C12-N14-C15-C16 -8°; N17-C18-O19-H44 0°, 1.21
5: C1-C2-C5-C6 49°; C10-C11-C12-O13 177°; C11-C12-N14-C15 -176°; C12-N14-C15-C16 -9°; N17-C18-O19-H44 0°; hydrogen bond N14-H···O9 1.87 Å, 1.32